## Calculated conformers of c1ccc([C@H]2CCCC[C@@H]2c2ccccc2)cc1 (isolated molecules, atoms numbered as in the SMILES, hydrogens last, ±0.4 kJ/mol)

| conformer | shape | ΔE (kJ/mol) |
| --- | --- | --- |
| 1 | C3-C4-C5-C6 124°; C9-C10-C11-C12 -58°; C4 on C5 equatorial; C11 on C10 equatorial | 0.00 |
| 2 | C3-C4-C5-C6 92°; C9-C10-C11-C12 92°; C4 on C5 equatorial; C11 on C10 equatorial | 3.68 |
| 3 | C3-C4-C5-C6 144°; C9-C10-C11-C12 -51° | 26.52 |